# Reaction energies, calculated (isolated molecules, 298.15 K, from a machine-learned potential, ±4 kJ/mol)

{"reaction": "CCC(=O)Nc1cccc(C#N)c1 + nitric acid (O[N+](=O)[O-]) ⇌ CCC(=O)Nc1ccc([N+](=O)[O-])c(C#N)c1 + water (O)", "heat_of_reaction_kj_per_mol": -102, "gibbs_energy_of_reaction_kj_per_mol": -95, "log10_k": 16.6}
{"reaction": "CCC(=O)Nc1cccc(C#N)c1 + chlorine (ClCl) ⇌ CC(Cl)C(=O)Nc1cccc(C#N)c1 + hydrogen chloride (Cl)", "heat_of_reaction_kj_per_mol": -124, "gibbs_energy_of_reaction_kj_per_mol": -118, "log10_k": 20.7}
{"reaction": "CCC(=O)Nc1cccc(C#N)c1 + chlorine (ClCl) ⇌ N#Cc1cccc(NC(=O)CCCl)c1 + hydrogen chloride (Cl)", "heat_of_reaction_kj_per_mol": -117, "gibbs_energy_of_reaction_kj_per_mol": -111, "log10_k": 19.5}
{"reaction": "CCC(=O)Nc1cccc(C#N)c1 + nitric acid (O[N+](=O)[O-]) ⇌ CCC(=O)Nc1cc(C#N)ccc1[N+](=O)[O-] + water (O)", "heat_of_reaction_kj_per_mol": -118, "gibbs_energy_of_reaction_kj_per_mol": -110, "log10_k": 19.3}